## Deprotonation enthalpies (computed, isolated molecules, 298.15 K, ±1.9 kJ/mol)

### NC(=O)C1COCO1

ion formed	atom	deprotonation enthalpy (kJ/mol)
[NH-]C(=O)C1COCO1	N	1489.0
NC(=O)[C-]1COCO1	C	1556.3

### COC(=O)c1nc2ccc([N+](=O)[O-])cc2[nH]1

ion formed	atom	deprotonation enthalpy (kJ/mol)
COC(=O)c1nc2ccc([N+](=O)[O-])cc2[n-]1	N	1355.9

### NC(O)CCl

ion formed	atom	deprotonation enthalpy (kJ/mol)
NC([O-])CCl	O	1520.0
[NH-]C(O)CCl	N	1573.2

### CN(C)CNS(=O)(=O)c1cccc(C#N)c1

ion formed	atom	deprotonation enthalpy (kJ/mol)
CN(C)C[N-]S(=O)(=O)c1cccc(C#N)c1	N	1395.1

### NOC(=O)CC(=O)O

ion formed	atom	deprotonation enthalpy (kJ/mol)
NOC(=O)[CH-]C(=O)O	C	1385.1
NOC(=O)CC(=O)[O-]	O	1392.7

### O=[N+]([O-])c1ccc2c(O)c[nH]c2c1

ion formed	atom	deprotonation enthalpy (kJ/mol)
O=[N+]([O-])c1ccc2c(O)c[n-]c2c1	N	1396.3
O=[N+]([O-])c1ccc2c([O-])c[nH]c2c1	O	1422.7

### N#CC1CCN(Cl)C1

ion formed	atom	deprotonation enthalpy (kJ/mol)
N#C[C-]1CCN(Cl)C1	C	1520.5